# Reaction enthalpies from bond strengths, computed (isolated molecules, 298.15 K, bond dissociation enthalpies in kcal/mol, ±0.6 kcal/mol)

COC(=O)C1CCC(SC)CC1 + O → COO + CSC1CCC(C=O)CC1; broken O-C in COC(=O)C1CCC(SC)CC1 100.2, O-H in O 118.6; formed O-O in COO 44.1, C-H in CSC1CCC(C=O)CC1 89.3; ΔH 218.8 - 133.4 = 85.4 kcal/mol

C=CC(SC=CC(=O)OC)C(C)(C)C + OO → COC(=O)O + C=CC(SC=CO)C(C)(C)C; broken C-C in C=CC(SC=CC(=O)OC)C(C)(C)C 107.5, O-O in OO 50.1; formed C-O in COC(=O)O 111.9, C-O in C=CC(SC=CO)C(C)(C)C 112.5; ΔH 157.6 - 224.4 = -66.8 kcal/mol

CC(C)c1cccc(C(=O)OCCN)c1 + OO → NCCOO + CC(C)c1cccc(C(=O)O)c1; broken O-C in CC(C)c1cccc(C(=O)OCCN)c1 100.2, O-O in OO 50.1; formed O-O in NCCOO 45.4, C-O in CC(C)c1cccc(C(=O)O)c1 109.5; ΔH 150.3 - 154.9 = -4.6 kcal/mol